## Computed proton affinities (gas phase, 298.15 K, from a machine-learned potential, ±2 kJ/mol)

### CC(=O)N(C)CC(F)(F)F

ion formed	atom	proton affinity (kJ/mol)
CC(=[OH+])N(C)CC(F)(F)F	O	877

### NC(=O)COC(=O)Cc1ccccc1

ion formed	atom	proton affinity (kJ/mol)
NC(=[OH+])COC(=O)Cc1ccccc1	O	886

### COCC(=O)N(C)CCc1ccccc1

ion formed	atom	proton affinity (kJ/mol)
COCC(=[OH+])N(C)CCc1ccccc1	O	962

### CSc1ccc(C(=O)O)cc1

ion formed	atom	proton affinity (kJ/mol)
CSc1ccc(C(O)=[OH+])cc1	O	850
C[SH+]c1ccc(C(=O)O)cc1	S	820

### CN(C)c1nnc(Br)[nH]1

ion formed	atom	proton affinity (kJ/mol)
CN(C)c1[nH]c(Br)n[nH+]1	N	959
CN(C)c1n[nH+]c(Br)[nH]1	N	947
C[NH+](C)c1nnc(Br)[nH]1	N	858

### CC(=O)CC(CC=O)P(C)C

ion formed	atom	proton affinity (kJ/mol)
CC(=O)CC(CC=O)[PH+](C)C	P	988
CC(=[OH+])CC(CC=O)P(C)C	O	895

### COc1ccc(C(O)=CC(C)=O)cc1

ion formed	atom	proton affinity (kJ/mol)
COc1ccc(C(O)=CC(C)=[OH+])cc1	O	914
C[OH+]c1ccc(C(O)=CC(C)=O)cc1	O	774